A relaxed molecule: computed positions (Å); atoms in the order of the SMILES, hydrogens last

CC#C/C(C)=C\c1cccs1

21
CC#C/C(C)=C\c1cccs1
C -1.785 2.864 -0.956
C -1.567 1.489 -0.525
C -1.349 0.353 -0.165
C -1.194 -0.999 0.258
C -2.471 -1.774 0.436
C 0.006 -1.572 0.493
C 1.325 -0.984 0.370
C 1.747 0.259 -0.047
C 3.156 0.405 -0.013
C 3.796 -0.720 0.428
S 2.684 -1.960 0.803
H -2.617 2.922 -1.655
H -2.012 3.503 -0.104
H -0.898 3.260 -1.449
H -3.114 -1.287 1.169
H -3.025 -1.815 -0.503
H -2.265 -2.790 0.766
H -0.010 -2.607 0.818
H 1.066 1.029 -0.368
H 3.676 1.305 -0.305
H 4.853 -0.880 0.552